## Reaction thermochemistry (computed, gas phase, 298.15 K, ±3 kJ/mol)

reaction: ΔH (kJ/mol) | Gibbs energy of reaction (kJ/mol)
CC1CC(=O)NC1=O + FCF ⇌ O=C1CC(C(F)F)C(=O)N1 + methane, C: -28.4 | -20.3
O=C1CC(Cl)(C(F)F)C(=O)N1 + hydrogen chloride, Cl ⇌ O=C1CC(C(F)F)C(=O)N1 + chlorine, ClCl: 102.2 | 98.6
O=C1NC(=O)C(C(F)F)C1Cl + hydrogen chloride, Cl ⇌ O=C1CC(C(F)F)C(=O)N1 + chlorine, ClCl: 97.5 | 94.5
O=[N+]([O-])c1cnoc1Br + water, O ⇌ Brc1ccno1 + nitric acid, O[N+](=O)[O-]: 90.9 | 85.7
Clc1cnoc1Br + hydrogen chloride, Cl ⇌ Brc1ccno1 + chlorine, ClCl: 99.9 | 98.3
Clc1cc(Br)on1 + hydrogen chloride, Cl ⇌ Brc1ccno1 + chlorine, ClCl: 108.4 | 106.5
O=[N+]([O-])c1cc(Br)on1 + water, O ⇌ Brc1ccno1 + nitric acid, O[N+](=O)[O-]: 85.7 | 81.0
methylamine, CN + Cc1ccc(CN)nn1 ⇌ NCc1ccc(CN)nn1 + methane, C: -17.7 | -5.9
NCc1cc([N+](=O)[O-])c(CN)nn1 + water, O ⇌ NCc1ccc(CN)nn1 + nitric acid, O[N+](=O)[O-]: 104.8 | 99.4
NCc1cc(Cl)c(CN)nn1 + hydrogen chloride, Cl ⇌ NCc1ccc(CN)nn1 + chlorine, ClCl: 121.1 | 121.0
NCc1ccc(C(N)Cl)nn1 + hydrogen chloride, Cl ⇌ NCc1ccc(CN)nn1 + chlorine, ClCl: 143.3 | 141.2